Tautomeric equilibria (calculated, gas phase, 298.15 K, ±0.6 kcal/mol)

{"tautomer_a": "CN(C)C1CCC(=O)CC1", "tautomer_b": "CN(C)C1CC=C(O)CC1", "delta_h_a_to_b_kcal_per_mol": 9.1, "delta_g_a_to_b_kcal_per_mol": 9.2}
{"tautomer_a": "COC(=O)C1CC(C(=O)O)CCC1=O", "tautomer_b": "COC(=O)C1CC(=C(O)O)CC=C1O", "delta_h_a_to_b_kcal_per_mol": 29.4, "delta_g_a_to_b_kcal_per_mol": 30.2}
{"tautomer_a": "COC(=O)C1CC(C(=O)O)CCC1=O", "tautomer_b": "COC(=O)C1=C(O)CCC(C(=O)O)C1", "delta_h_a_to_b_kcal_per_mol": -3.3, "delta_g_a_to_b_kcal_per_mol": -2.8}
{"tautomer_a": "COC(=O)C1CC(C(=O)O)CCC1=O", "tautomer_b": "COC(=O)C1CC(=C(O)O)CCC1=O", "delta_h_a_to_b_kcal_per_mol": 20.4, "delta_g_a_to_b_kcal_per_mol": 21.1}
{"tautomer_a": "COC(=O)C1CC(C(C)(C)C)CCC1=O", "tautomer_b": "COC(=O)C1=C(O)CCC(C(C)(C)C)C1", "delta_h_a_to_b_kcal_per_mol": -3.4, "delta_g_a_to_b_kcal_per_mol": -2.4}
{"tautomer_a": "COC(=O)C1CC(C(C)(C)C)CCC1=O", "tautomer_b": "COC(=O)C1CC(C(C)(C)C)CC=C1O", "delta_h_a_to_b_kcal_per_mol": 8.1, "delta_g_a_to_b_kcal_per_mol": 8.7}
{"tautomer_a": "COC(=O)C1CC(C(C)(C)C)CCC1=O", "tautomer_b": "COC(O)=C1CC(C(C)(C)C)CC=C1O", "delta_h_a_to_b_kcal_per_mol": 28.2, "delta_g_a_to_b_kcal_per_mol": 28.3}
{"tautomer_a": "COC(=O)C1CC(C(N)=O)CCC1=O", "tautomer_b": "COC(O)=C1CC(=C(N)O)CC=C1O", "delta_h_a_to_b_kcal_per_mol": 52.4, "delta_g_a_to_b_kcal_per_mol": 52.6}
{"tautomer_a": "COC(=O)C1CC(C(N)=O)CCC1=O", "tautomer_b": "COC(=O)C1CC(C(=N)O)CCC1=O", "delta_h_a_to_b_kcal_per_mol": 12.4, "delta_g_a_to_b_kcal_per_mol": 12.9}
{"tautomer_a": "COC(=O)C1CC(C(N)=O)CCC1=O", "tautomer_b": "COC(O)=C1CC(C(=N)O)CC=C1O", "delta_h_a_to_b_kcal_per_mol": 39.1, "delta_g_a_to_b_kcal_per_mol": 39.8}
{"tautomer_a": "COC(=O)C1CC(C)CCC1=O", "tautomer_b": "COC(=O)C1CC(C)CC=C1O", "delta_h_a_to_b_kcal_per_mol": 8.6, "delta_g_a_to_b_kcal_per_mol": 9.3}
{"tautomer_a": "COC(=O)C1CC(C)CCC1=O", "tautomer_b": "COC(O)=C1CC(C)CC=C1O", "delta_h_a_to_b_kcal_per_mol": 28.9, "delta_g_a_to_b_kcal_per_mol": 29.1}
{"tautomer_a": "COC(=O)C1CC(C)CCC1=O", "tautomer_b": "COC(=O)C1=C(O)CCC(C)C1", "delta_h_a_to_b_kcal_per_mol": -3.0, "delta_g_a_to_b_kcal_per_mol": -2.2}
{"tautomer_a": "COC(=O)C1CC(C2CC2)CCC1=O", "tautomer_b": "COC(=O)C1CC(C2CC2)CC=C1O", "delta_h_a_to_b_kcal_per_mol": 8.6, "delta_g_a_to_b_kcal_per_mol": 9.0}
{"tautomer_a": "COC(=O)C1CC(C2CC2)CCC1=O", "tautomer_b": "COC(O)=C1CC(C2CC2)CC=C1O", "delta_h_a_to_b_kcal_per_mol": 28.3, "delta_g_a_to_b_kcal_per_mol": 28.4}
{"tautomer_a": "COC(=O)C1CC(C2CC2)CCC1=O", "tautomer_b": "COC(=O)C1=C(O)CCC(C2CC2)C1", "delta_h_a_to_b_kcal_per_mol": -3.0, "delta_g_a_to_b_kcal_per_mol": -2.3}
{"tautomer_a": "COC(=O)C1CC(N)CCC1=O", "tautomer_b": "COC(O)=C1CC(N)CC=C1O", "delta_h_a_to_b_kcal_per_mol": 28.6, "delta_g_a_to_b_kcal_per_mol": 28.0}
{"tautomer_a": "COC(=O)C1CC(N)CCC1=O", "tautomer_b": "COC(=O)C1=C(O)CCC(N)C1", "delta_h_a_to_b_kcal_per_mol": -2.5, "delta_g_a_to_b_kcal_per_mol": -2.4}
{"tautomer_a": "COC(=O)C1CC(N)CCC1=O", "tautomer_b": "COC(=O)C1CC(N)CC=C1O", "delta_h_a_to_b_kcal_per_mol": 9.2, "delta_g_a_to_b_kcal_per_mol": 9.1}
{"tautomer_a": "COC(=O)C1CC(OC(C)=O)CCC1=O", "tautomer_b": "COC(=O)C1=C(O)CCC(OC(C)=O)C1", "delta_h_a_to_b_kcal_per_mol": -2.9, "delta_g_a_to_b_kcal_per_mol": -2.2}
{"tautomer_a": "COC(=O)C1CC(OC(C)=O)CCC1=O", "tautomer_b": "COC(O)=C1CC(OC(C)=O)CC=C1O", "delta_h_a_to_b_kcal_per_mol": 28.1, "delta_g_a_to_b_kcal_per_mol": 28.0}
{"tautomer_a": "COC(=O)C1CC(OC(C)=O)CCC1=O", "tautomer_b": "C=C(O)OC1CCC(O)=C(C(=O)OC)C1", "delta_h_a_to_b_kcal_per_mol": 23.4, "delta_g_a_to_b_kcal_per_mol": 25.0}
{"tautomer_a": "COC(=O)C1CC(S(C)(=O)=O)CCC1=O", "tautomer_b": "COC(=O)C1=C(O)CCC(S(C)(=O)=O)C1", "delta_h_a_to_b_kcal_per_mol": -3.9, "delta_g_a_to_b_kcal_per_mol": -3.4}
{"tautomer_a": "COC(=O)C1CC(S(C)(=O)=O)CCC1=O", "tautomer_b": "COC(O)=C1CC(S(C)(=O)=O)CC=C1O", "delta_h_a_to_b_kcal_per_mol": 26.6, "delta_g_a_to_b_kcal_per_mol": 26.3}
{"tautomer_a": "COC(=O)C1CC(S(C)(=O)=O)CCC1=O", "tautomer_b": "COC(=O)C1CC(S(C)(=O)=O)CC=C1O", "delta_h_a_to_b_kcal_per_mol": 7.2, "delta_g_a_to_b_kcal_per_mol": 7.2}
{"tautomer_a": "COC(=O)C1CC(S)CCC1=O", "tautomer_b": "COC(=O)C1=C(O)CCC(S)C1", "delta_h_a_to_b_kcal_per_mol": -3.5, "delta_g_a_to_b_kcal_per_mol": -2.7}
{"tautomer_a": "COC(=O)C1CC(S)CCC1=O", "tautomer_b": "COC(=O)C1CC(S)CC=C1O", "delta_h_a_to_b_kcal_per_mol": 7.7, "delta_g_a_to_b_kcal_per_mol": 8.7}
{"tautomer_a": "COC(=O)C1CC(S)CCC1=O", "tautomer_b": "COC(O)=C1CC(S)CC=C1O", "delta_h_a_to_b_kcal_per_mol": 27.0, "delta_g_a_to_b_kcal_per_mol": 27.2}
{"tautomer_a": "COC(=O)C1CC([N+](=O)[O-])CCC1=O", "tautomer_b": "COC(=O)C1=C(O)CCC(=[N+]([O-])O)C1", "delta_h_a_to_b_kcal_per_mol": 7.8, "delta_g_a_to_b_kcal_per_mol": 8.1}
{"tautomer_a": "COC(=O)C1CC([N+](=O)[O-])CCC1=O", "tautomer_b": "COC(=O)C1=C(O)CCC([N+](=O)[O-])C1", "delta_h_a_to_b_kcal_per_mol": -3.5, "delta_g_a_to_b_kcal_per_mol": -3.1}
{"tautomer_a": "COC(=O)C1CC([N+](=O)[O-])CCC1=O", "tautomer_b": "COC(=O)C1CC([N+](=O)[O-])CC=C1O", "delta_h_a_to_b_kcal_per_mol": 7.8, "delta_g_a_to_b_kcal_per_mol": 8.0}
{"tautomer_a": "COC(=O)C1CC([N+](=O)[O-])CCC1=O", "tautomer_b": "COC(=O)C1CC(=[N+]([O-])O)CC=C1O", "delta_h_a_to_b_kcal_per_mol": 19.8, "delta_g_a_to_b_kcal_per_mol": 19.7}
{"tautomer_a": "COC(=O)C1CC(c2ccccc2)CCC1=O", "tautomer_b": "COC(=O)C1=C(O)CCC(c2ccccc2)C1", "delta_h_a_to_b_kcal_per_mol": -3.2, "delta_g_a_to_b_kcal_per_mol": -2.5}
{"tautomer_a": "COC(=O)C1CC(c2ccccc2)CCC1=O", "tautomer_b": "COC(=O)C1CC(c2ccccc2)CC=C1O", "delta_h_a_to_b_kcal_per_mol": 8.4, "delta_g_a_to_b_kcal_per_mol": 9.0}
{"tautomer_a": "COC(=O)C1CC(c2ccccc2)CCC1=O", "tautomer_b": "COC(O)=C1CC(c2ccccc2)CC=C1O", "delta_h_a_to_b_kcal_per_mol": 27.9, "delta_g_a_to_b_kcal_per_mol": 27.8}